Calculated enthalpies of isomers (gas phase, 298.15 K)

C4H9NO (±0.7 kJ/mol):

| isomer | ΔH relative to the lowest isomer listed (kJ/mol) |
| --- | --- |
| C/N=C(/C)CO | 23.4 |
| C/N=C(\C)CO | 0.0 |

C10H18 (±0.8 kJ/mol):

| isomer | ΔH relative to the lowest isomer listed (kJ/mol) |
| --- | --- |
| CC[C@H]1CC[C@H](C2CC2)C1 | 0.4 |
| CC[C@H]1CC[C@@H](C2CC2)C1 | 0.0 |

C13H18BN5O3 (±1.3 kJ/mol):

| isomer | ΔH relative to the lowest isomer listed (kJ/mol) |
| --- | --- |
| CN1N[C@H](/N=C\c2cncc(B(O)O)c2C#N)C[C@H]1CCO | 25.8 |
| CN1N[C@H](/N=C\c2cncc(B(O)O)c2C#N)C[C@@H]1CCO | 29.1 |
| CN1N[C@H](/N=C/c2cncc(B(O)O)c2C#N)C[C@@H]1CCO | 0.0 |
| CN1N[C@H](/N=C/c2cncc(B(O)O)c2C#N)C[C@H]1CCO | 6.1 |

C15H22N2OSi (±3 kJ/mol):

| isomer | ΔH relative to the lowest isomer listed (kJ/mol) |
| --- | --- |
| CN(C)c1ccc2ccc([Si](C)(C)CCO)cc2n1 | 0.0 |
| C#Cc1cc(C(C)(C)CC(C)=O)c([Si](C)(C)C)nn1 | 268.8 |

C10H9N3 (±2 kJ/mol):

| isomer | ΔH relative to the lowest isomer listed (kJ/mol) |
| --- | --- |
| c1ccc(Cc2ccncn2)nc1 | 28.4 |
| N#CC(N)(C#N)Cc1ccccc1 | 88.8 |
| c1ncc2ccc3c(c2n1)NCC3 | 0.0 |

C9H18P2 (±2 kJ/mol):

| isomer | ΔH relative to the lowest isomer listed (kJ/mol) |
| --- | --- |
| CP(C)/C=C/[C@H]1C[C@@H]1P(C)C | 83.2 |
| CP(C)C1=CCC[C@H]1P(C)C | 0.0 |

C17H29O5PS (±1.4 kJ/mol):

| isomer | ΔH relative to the lowest isomer listed (kJ/mol) |
| --- | --- |
| COC(=O)[C@]1(OCC[C@H]2CCCC[C@]2(S)C=O)CCO[C@@H]1P(C)C | 13.5 |
| COC(=O)[C@]1(OCC[C@@H]2CCCC[C@]2(S)C=O)CCO[C@H]1P(C)C | 11.4 |
| COC(=O)[C@]1(OCC[C@H]2CCCC[C@@]2(S)C=O)CCO[C@@H]1P(C)C | 26.3 |
| COC(=O)[C@]1(OCC[C@H]2CCCC[C@]2(S)C=O)CCO[C@H]1P(C)C | 0.0 |

C9H17N3O (±2 kJ/mol):

| isomer | ΔH relative to the lowest isomer listed (kJ/mol) |
| --- | --- |
| C1C[C@H]2[C@H]3COCN[C@H]3[C@@H]2NCN1 | 238.8 |
| O/N=C/[C@]12CCCC[C@@H]1NCNC2 | 225.9 |
| O/N=C\[C@H]1C[C@H]2CCNNC[C@@H]2C1 | 330.3 |
| CC(=O)[C@H]1NC[C@@H]1CN[C@H]1CCN1 | 281.6 |
| C=C[C@H](N/C=C\N(C)C)NC(C)=O | 190.0 |
| CC(=O)NN1CCN(C2CC2)CC1 | 237.2 |
| CN[C@H]1CC[C@H]2CCN(C(N)=O)[C@H]21 | 0.0 |
| CC(=O)N[C@]12CCCN[C@@H]1CCN2 | 24.4 |